## Bonds broken and formed, calculated (isolated molecules, 298.15 K, bond dissociation enthalpies in kJ/mol, machine-learned potential, ±2 kJ/mol)

CN(C)CN(C)C(=O)CS + C (methane) -> CC(=O)CS + CNCN(C)C; broken C-N in CN(C)CN(C)C(=O)CS 383, C-H in C (methane) 438; formed C-C in CC(=O)CS 355, N-H in CNCN(C)C 395; ΔH 821 - 750 = 71 kJ/mol